**Tautomers, computed (isolated molecules, 298.15 K, ±2 kJ/mol)**

tautomer A: tautomer B, ΔH (A to B) (kJ/mol), ΔG (A to B) (kJ/mol), B at equilibrium (%)
OC1=CC(c2ccc(F)cc2)CO1: O=C1CC(c2ccc(F)cc2)CO1, -97, -95, >99
OC1=CC(c2cccs2)CO1: O=C1CC(c2cccs2)CO1, -97, -96, >99